# Electron affinities of radicals (computed, gas phase, 298.15 K, ±0.5 kcal/mol)

radical: anion; electron affinity (kcal/mol)
- C#CCC[C](C)C(N)=O: C#CCC[C-](C)C(N)=O; 33.5
- CSC=C(C)[CH]C#N: CSC=C(C)[CH-]C#N; 43.0
- C#CCCC(C)C([NH])=O: C#CCCC(C)C([NH-])=O; 70.7
- [C]#CCCC(C)C(N)=O: [C-]#CCCC(C)C(N)=O; 79.8